Reaction enthalpies from bond strengths (calculated, isolated molecules, 298.15 K, bond dissociation enthalpies in kJ/mol, ±2 kJ/mol)

Nc1ccc(C2CN2)cc1 + ClCl -> NCl + Clc1ccc(C2CN2)cc1: ΔH 13.3 kJ/mol
  broken: N-C in Nc1ccc(C2CN2)cc1 434.7, Cl-Cl in ClCl 242.0
  formed: N-Cl in NCl 256.4, C-Cl in Clc1ccc(C2CN2)cc1 407.0

CC(=O)NCC(N)CCN + OO -> CC(=O)NCC(N)CCO + NO: ΔH -99.3 kJ/mol
  broken: C-N in CC(=O)NCC(N)CCN 358.3, O-O in OO 209.5
  formed: C-O in CC(=O)NCC(N)CCO 401.2, N-O in NO 265.9

O=S(=O)(CF)NCCl + N -> NCl + CNS(=O)(=O)CF: ΔH 128.6 kJ/mol
  broken: Cl-C in O=S(=O)(CF)NCCl 337.0, N-H in N 448.6
  formed: Cl-N in NCl 256.4, C-H in CNS(=O)(=O)CF 400.6

CC(C)C1CC(=O)N(F)C1 + [H][H] -> CCC + O=C1CCCN1F: ΔH -24.7 kJ/mol
  broken: C-C in CC(C)C1CC(=O)N(F)C1 367.6, H-H in [H][H] 435.4
  formed: C-H in CCC 411.8, C-H in O=C1CCCN1F 415.9

C=Cc1cocc1CO + S -> OCc1cocc1S + C=C: ΔH 37.4 kJ/mol
  broken: C-C in C=Cc1cocc1CO 519.4, S-H in S 380.5
  formed: C-S in OCc1cocc1S 400.4, C-H in C=C 462.1